## Conformers (computed, isolated molecules, atoms numbered as in the SMILES, hydrogens last, machine-learned potential, ±0.4 kJ/mol)

### Nc1ccc(C(=O)/C=C\[C@@H](N)O)cc1

{"conformer": "1", "shape": "H15-N1-C2-C3 24°; C4-C5-C6-O7 10°; C5-C6-C8-C9 -154°; C8-C9-C10-N11 161°; C9-C10-N11-H22 66°; hydrogen bond O12-H···O7 2.00 Å", "relative_energy_kj_per_mol": 0.00}
{"conformer": "2", "shape": "H15-N1-C2-C3 -159°; C4-C5-C6-O7 -167°; C5-C6-C8-C9 -165°; C8-C9-C10-N11 -91°; C9-C10-N11-H22 66°; hydrogen bond O12-H···O7 1.85 Å", "relative_energy_kj_per_mol": 4.87}
{"conformer": "3", "shape": "H15-N1-C2-C3 -159°; C4-C5-C6-O7 165°; C5-C6-C8-C9 164°; C8-C9-C10-N11 -70°; C9-C10-N11-H22 66°; hydrogen bond O12-H···O7 1.85 Å", "relative_energy_kj_per_mol": 5.54}
{"conformer": "4", "shape": "H15-N1-C2-C3 -24°; C4-C5-C6-O7 168°; C5-C6-C8-C9 158°; C8-C9-C10-N11 84°; C9-C10-N11-H22 -73°", "relative_energy_kj_per_mol": 5.77}

### Nc1ccc(C(=O)/C=C/[C@@H](O)C(F)(F)F)cc1

{"conformer": "1", "shape": "H18-N1-C2-C3 159°; C4-C5-C6-O7 -9°; C5-C6-C8-C9 167°; C8-C9-C10-O11 1°; C9-C10-O11-H25 -176°", "relative_energy_kj_per_mol": 0.00}
{"conformer": "2", "shape": "H18-N1-C2-C3 -159°; C4-C5-C6-O7 9°; C5-C6-C8-C9 -170°; C8-C9-C10-O11 10°; C9-C10-O11-H25 59°", "relative_energy_kj_per_mol": 1.48}
{"conformer": "3", "shape": "H18-N1-C2-C3 158°; C4-C5-C6-O7 -155°; C5-C6-C8-C9 36°; C8-C9-C10-O11 7°; C9-C10-O11-H25 -174°", "relative_energy_kj_per_mol": 4.99}
{"conformer": "4", "shape": "H18-N1-C2-C3 -24°; C4-C5-C6-O7 -4°; C5-C6-C8-C9 178°; C8-C9-C10-O11 134°; C9-C10-O11-H25 179°", "relative_energy_kj_per_mol": 5.94}
{"conformer": "5", "shape": "H18-N1-C2-C3 -159°; C4-C5-C6-O7 -10°; C5-C6-C8-C9 164°; C8-C9-C10-O11 -11°; C9-C10-O11-H25 -64°", "relative_energy_kj_per_mol": 7.31}

### Nc1ccc(C(=O)/C=C\[C@@H](O)C(F)(F)F)cc1

{"conformer": "1", "shape": "H18-N1-C2-C3 -159°; C4-C5-C6-O7 169°; C5-C6-C8-C9 155°; C8-C9-C10-O11 76°; C9-C10-O11-H25 -70°; hydrogen bond O11-H···O7 1.94 Å", "relative_energy_kj_per_mol": 0.00}
{"conformer": "2", "shape": "H18-N1-C2-C3 -161°; C4-C5-C6-O7 -171°; C5-C6-C8-C9 -157°; C8-C9-C10-O11 -47°; C9-C10-O11-H25 46°; hydrogen bond O11-H···O7 1.71 Å", "relative_energy_kj_per_mol": 5.61}
{"conformer": "3", "shape": "H18-N1-C2-C3 23°; C4-C5-C6-O7 -12°; C5-C6-C8-C9 171°; C8-C9-C10-O11 -23°; C9-C10-O11-H25 46°; hydrogen bond O11-H···O7 1.70 Å", "relative_energy_kj_per_mol": 6.08}

### Nc1ccc(C(=O)/C=C\[C@@H](O)CO)cc1

{"conformer": "1", "shape": "H16-N1-C2-C3 -159°; C4-C5-C6-O7 169°; C5-C6-C8-C9 153°; C8-C9-C10-O11 76°; C9-C10-O11-H23 -65°; hydrogen bond O11-H···O7 1.94 Å", "relative_energy_kj_per_mol": 0.00}
{"conformer": "2", "shape": "H16-N1-C2-C3 24°; C4-C5-C6-O7 169°; C5-C6-C8-C9 154°; C8-C9-C10-O11 75°; C9-C10-O11-H23 -66°; hydrogen bond O11-H···O7 1.93 Å", "relative_energy_kj_per_mol": 0.05}
{"conformer": "3", "shape": "H16-N1-C2-C3 -159°; C4-C5-C6-O7 10°; C5-C6-C8-C9 -174°; C8-C9-C10-O11 48°; C9-C10-O11-H23 -69°; hydrogen bond O11-H···O7 1.83 Å; hydrogen bond O13-H···O11 2.20 Å", "relative_energy_kj_per_mol": 6.47}
{"conformer": "4", "shape": "H16-N1-C2-C3 -159°; C4-C5-C6-O7 13°; C5-C6-C8-C9 -150°; C8-C9-C10-O11 144°; C9-C10-O11-H23 -179°; hydrogen bond O13-H···O7 1.87 Å", "relative_energy_kj_per_mol": 10.79}
{"conformer": "5", "shape": "H16-N1-C2-C3 -24°; C4-C5-C6-O7 12°; C5-C6-C8-C9 -154°; C8-C9-C10-O11 151°; C9-C10-O11-H23 166°; hydrogen bond O11-H···O13 2.18 Å", "relative_energy_kj_per_mol": 12.23}